**Computed conformers (isolated molecules, atoms numbered as in the SMILES, hydrogens last, ±0.1 kcal/mol)**

N#Cc1nc(/C=N/O)sc1/C=C/[C@H]1CCCCc2ccccc21

conformer: shape | energy above the lowest (kcal/mol)
1: N4-C5-C6-N7 179°; C6-N7-O8-H25 180°; S9-C10-C11-C12 -1°; C11-C12-C13-C14 -130° | 0.00
2: N4-C5-C6-N7 180°; C6-N7-O8-H25 180°; S9-C10-C11-C12 0°; C11-C12-C13-C14 120° | 0.07
3: N4-C5-C6-N7 -180°; C6-N7-O8-H25 -180°; S9-C10-C11-C12 152°; C11-C12-C13-C14 -131° | 0.65
4: N4-C5-C6-N7 -180°; C6-N7-O8-H25 -180°; S9-C10-C11-C12 0°; C11-C12-C13-C14 111° | 0.65
5: N4-C5-C6-N7 179°; C6-N7-O8-H25 180°; S9-C10-C11-C12 0°; C11-C12-C13-C14 114° | 1.28

N#Cc1nc(/C=N\O)sc1/C=C\[C@H]1CCCCc2ccccc21

1: N4-C5-C6-N7 179°; C6-N7-O8-H25 -180°; S9-C10-C11-C12 122°; C11-C12-C13-C14 128° | 0.00
2: N4-C5-C6-N7 -180°; C6-N7-O8-H25 180°; S9-C10-C11-C12 -119°; C11-C12-C13-C14 78° | 1.44
3: N4-C5-C6-N7 -180°; C6-N7-O8-H25 -180°; S9-C10-C11-C12 -125°; C11-C12-C13-C14 50° | 1.66
4: N4-C5-C6-N7 2°; C6-N7-O8-H25 -1°; S9-C10-C11-C12 109°; C11-C12-C13-C14 -173°; hydrogen bond O8-H···N4 1.80 Å | 1.77
5: N4-C5-C6-N7 -1°; C6-N7-O8-H25 0°; S9-C10-C11-C12 -63°; C11-C12-C13-C14 -138°; hydrogen bond O8-H···N4 1.80 Å | 2.62

N#Cc1nc(Cl)cnc1C(=O)O

1: N8-C9-C10-O11 180°; C9-C10-O12-H14 0°; hydrogen bond O12-H···N8 2.02 Å | 0.00
2: N8-C9-C10-O11 179°; C9-C10-O12-H14 180° | 1.25
3: N8-C9-C10-O11 -36°; C9-C10-O12-H14 177° | 2.00

N#Cc1nc(F)c(Oc2nnsn2)nc1F

1: C5-C7-O8-C9 -168°; C7-O8-C9-N10 70° | 0.00
2: C5-C7-O8-C9 63°; C7-O8-C9-N10 -169° | 0.89

N#Cc1nc(F)cc(SCCO)c1S

1: C7-C8-S9-C10 -108°; C8-S9-C10-C11 72°; S9-C10-C11-O12 61°; C10-C11-O12-H20 -56°; C8-C13-S14-H21 14° | 0.00
2: C7-C8-S9-C10 -118°; C8-S9-C10-C11 122°; S9-C10-C11-O12 -64°; C10-C11-O12-H20 62°; C8-C13-S14-H21 -179° | 0.61
3: C7-C8-S9-C10 -72°; C8-S9-C10-C11 -58°; S9-C10-C11-O12 -62°; C10-C11-O12-H20 86°; C8-C13-S14-H21 10° | 0.74
4: C7-C8-S9-C10 -110°; C8-S9-C10-C11 74°; S9-C10-C11-O12 177°; C10-C11-O12-H20 75°; C8-C13-S14-H21 14° | 1.37
5: C7-C8-S9-C10 -104°; C8-S9-C10-C11 54°; S9-C10-C11-O12 51°; C10-C11-O12-H20 65°; C8-C13-S14-H21 13° | 1.50

N#Cc1nc(NC(=O)C2([N+](=O)[O-])CCCC2)oc1C(F)(F)F

1: N4-C5-N6-C7 167°; C5-N6-C7-O8 -1°; N6-C7-C9-N10 -36°; C7-C9-N10-O11 66°; O17-C18-C19-F20 -179°; hydrogen bond N6-H···O11 1.94 Å | 0.00
2: N4-C5-N6-C7 -178°; C5-N6-C7-O8 0°; N6-C7-C9-N10 47°; C7-C9-N10-O11 -75°; O17-C18-C19-F20 60°; hydrogen bond N6-H···O11 2.01 Å | 0.30
3: N4-C5-N6-C7 -16°; C5-N6-C7-O8 -175°; N6-C7-C9-N10 -61°; C7-C9-N10-O11 -21°; O17-C18-C19-F20 -59° | 0.35
4: N4-C5-N6-C7 -16°; C5-N6-C7-O8 -175°; N6-C7-C9-N10 -61°; C7-C9-N10-O11 -21°; O17-C18-C19-F20 -179° | 0.36